Enthalpies of isomers, computed (isolated molecules, 298.15 K)

C9H8Cl2O (±0.2 kcal/mol)

isomer: enthalpy above the lowest of these (kcal/mol)
- O[C@H](Cl)/C=C\c1ccc(Cl)cc1: 1.3
- O[C@H](Cl)/C=C/c1ccc(Cl)cc1: 0.0

C8H17NO3S (±0.2 kcal/mol)

- CO[C@H]1CC[C@@](C)(S(C)(=O)=O)CN1: 2.4
- CO[C@H]1CC[C@](C)(S(C)(=O)=O)CN1: 0.0

C8H17NO (±0.5 kcal/mol)

- C[C@H](CNO)C1CCCC1: 55.0
- CCN1CCC(OC)CC1: 35.5
- CC(C)C[C@H](C)CC(N)=O: 0.0

C13H27FO3Si (±0.3 kcal/mol)

- CC(C)(C[C@H]1COCO[C@@H]1F)[Si](C)(C)CCCO: 1.3
- CC(C)(C[C@H]1COCO[C@H]1F)[Si](C)(C)CCCO: 0.0

C14H16F2N2O2S (±0.3 kcal/mol)

- CS(=O)(=O)C(F)(F)[C@@H]1CC[C@@H](C#Cc2ccnnc2)CC1: 0.8
- CS(=O)(=O)C(F)(F)[C@@H]1CC[C@H](C#Cc2ccnnc2)CC1: 0.0

C5H9FO3S (±0.5 kcal/mol)

- CCO[C@]1(O)C[C@H](F)SO1: 8.4
- CS(=O)(=O)[C@H]1CO[C@H](F)C1: 0.0